# Bond strengths of CC(=O)OCCC(N)CO, computed (isolated molecules, 298.15 K, ±0.5 kcal/mol)

| bond | radicals formed | bond dissociation enthalpy (kcal/mol) |
| --- | --- | --- |
| O-H | CC(=O)OCCC(N)C[O] + hydrogen atom ([H]) | 104.9 |
| N-H | CC(=O)OCCC([NH])CO + hydrogen atom ([H]) | 101.4 |
| C-O | acetyl radical (C[C]=O) + NC(CO)CC[O] | 100.8 |
| C-H | CC(=O)OC[CH]C(N)CO + hydrogen atom ([H]) | 100.5 |
| C-H | [CH2]C(=O)OCCC(N)CO + hydrogen atom ([H]) | 98.5 |
| C-H | CC(=O)O[CH]CC(N)CO + hydrogen atom ([H]) | 97.6 |
| C-O | [CH2]C(N)CCOC(C)=O + hydroxyl radical ([OH]) | 95.5 |
| C-C | methyl radical ([CH3]) + NC(CO)CCO[C]=O | 94.5 |
| C-H | CC(=O)OCCC(N)[CH]O + hydrogen atom ([H]) | 94.4 |
| C-H | CC(=O)OCC[C](N)CO + hydrogen atom ([H]) | 90.0 |
| C-O | CC([O])=O + [CH2]CC(N)CO | 89.8 |
| C-C | [CH2]OC(C)=O + [CH2]C(N)CO | 89.4 |
| C-N | CC(=O)OCC[CH]CO + amino radical ([NH2]) | 87.6 |
| C-C | [CH2]COC(C)=O + N[CH]CO | 85.1 |
| C-C | CC(=O)OCC[CH]N + [CH2]O | 81.9 |